**Enthalpies of isomers (calculated, isolated molecules, 298.15 K)**

C7H12N2O2 (±0.9 kJ/mol):

| isomer | ΔH relative to the lowest isomer listed (kJ/mol) |
| --- | --- |
| CC(=O)N[C@@H]1CC[C@H]1C(N)=O | 0 |
| CC(=O)N[C@@H]1CC[C@@H]1C(N)=O | 4 |

C13H22N4O4S (±1.3 kJ/mol):

| isomer | ΔH relative to the lowest isomer listed (kJ/mol) |
| --- | --- |
| COC[C@@H](c1nnns1)[C@@]1(NO)CCC[C@@H]2CCO[C@@]21OC | 0 |
| COC[C@@H](c1nnns1)[C@@]1(NO)CCC[C@H]2CCO[C@@]21OC | 3 |
| COC[C@@H](c1nnns1)[C@@]1(NO)CCC[C@H]2CCO[C@]21OC | 11 |
| COC[C@@H](c1nnns1)[C@@]1(NO)CCC[C@@H]2CCO[C@]21OC | 16 |

C14H16F3N3OS (±1.3 kJ/mol):

| isomer | ΔH relative to the lowest isomer listed (kJ/mol) |
| --- | --- |
| O=C(C[C@@H]1CCS[C@@H]1C(F)(F)F)[C@H]1CCc2cnnnc2C1 | 0 |
| O=C(C[C@@H]1CCS[C@H]1C(F)(F)F)[C@H]1CCc2cnnnc2C1 | 0 |
| O=C(C[C@@H]1CCS[C@H]1C(F)(F)F)[C@@H]1CCc2cnnnc2C1 | 1 |
| O=C(C[C@@H]1CCS[C@@H]1C(F)(F)F)[C@@H]1CCc2cnnnc2C1 | 1 |

C4H8BNO4 (±1.9 kJ/mol):

| isomer | ΔH relative to the lowest isomer listed (kJ/mol) |
| --- | --- |
| NC(=O)/C=C(\O)CB(O)O | 0 |
| N#CC[C@@H](O)[C@@H](O)B(O)O | 114 |
| COC(=O)/C=N/CB(O)O | 136 |
| CC(=O)N[C@@H]1O[C@H]1B(O)O | 143 |
| COC(=O)N1C[C@@H]1B(O)O | 163 |